Heats of reaction, calculated (isolated molecules, 298.15 K, ±2 kJ/mol)

{"reaction": "CC(=O)C[SiH3] + CN -> CN=C(C)C[SiH3] + O", "type": "imine formation with methylamine", "reaction_enthalpy_kj_per_mol": -0.2}